# Acidities of CC(=O)Nc1ncn[nH]1, calculated (gas phase, 298.15 K, machine-learned potential, ±0.5 kcal/mol)

ion formed,atom,deprotonation enthalpy (kcal/mol)
CC(=O)[N-]c1ncn[nH]1,N,336.5
CC(=O)Nc1ncn[n-]1,N,338.6
[CH2-]C(=O)Nc1ncn[nH]1,C,355.3